Calculated proton affinities (isolated molecules, 298.15 K, from a machine-learned potential, ±2 kJ/mol):

Oc1cccc(-c2ccccc2)c1:

ion formed,atom,proton affinity (kJ/mol)
[OH2+]c1cccc(-c2ccccc2)c1,O,753

Oc1cccc(C2CC2)c1:

ion formed,atom,proton affinity (kJ/mol)
[OH2+]c1cccc(C2CC2)c1,O,757

Sc1cccc(Br)c1:

ion formed,atom,proton affinity (kJ/mol)
[SH2+]c1cccc(Br)c1,S,774

C#Cc1cc(Br)cc(C(N)=O)c1:

ion formed,atom,proton affinity (kJ/mol)
C#Cc1cc(Br)cc(C(N)=[OH+])c1,O,873

C#Cc1cc(C#C)cc(C=O)c1:

ion formed,atom,proton affinity (kJ/mol)
C#Cc1cc(C#C)cc(C=[OH+])c1,O,824

C#Cc1cc(C(C)=O)cc(S(C)(=O)=O)c1:

ion formed,atom,proton affinity (kJ/mol)
C#Cc1cc(C(C)=[OH+])cc(S(C)(=O)=O)c1,O,828
C#Cc1cc(C(C)=O)cc(S(C)(=O)=[OH+])c1,O,820

C#Cc1cc(C)cc(C(C)=O)c1:

ion formed,atom,proton affinity (kJ/mol)
C#Cc1cc(C)cc(C(C)=[OH+])c1,O,859